Bond dissociation enthalpy by substituent, computed (isolated molecules, 298.15 K, ±0.4 kcal/mol)

{"substituent": "vinyl", "molecule": "C=CC(O)(C#N)CBr", "product": "C=CC([O])(C#N)CBr + [H]", "bond_dissociation_enthalpy_kcal_per_mol": 109.6}
{"substituent": "4-chlorophenyl", "molecule": "N#CC(O)(CBr)c1ccc(Cl)cc1", "product": "N#CC([O])(CBr)c1ccc(Cl)cc1 + [H]", "bond_dissociation_enthalpy_kcal_per_mol": 110.4}
{"substituent": "H", "molecule": "N#CC(O)CBr", "product": "N#CC([O])CBr + [H]", "bond_dissociation_enthalpy_kcal_per_mol": 110.5}
{"substituent": "fluoromethyl", "molecule": "N#CC(O)(CF)CBr", "product": "N#CC([O])(CF)CBr + [H]", "bond_dissociation_enthalpy_kcal_per_mol": 110.6}
{"substituent": "4-cyanophenyl", "molecule": "N#Cc1ccc(C(O)(C#N)CBr)cc1", "product": "N#Cc1ccc(C([O])(C#N)CBr)cc1 + [H]", "bond_dissociation_enthalpy_kcal_per_mol": 111.1}
{"substituent": "cyanomethyl", "molecule": "N#CCC(O)(C#N)CBr", "product": "N#CCC([O])(C#N)CBr + [H]", "bond_dissociation_enthalpy_kcal_per_mol": 111.3}